Torsional profiles of C=C=Cc1ccc(C(F)(F)F)cc1, computed (gas phase, the rest relaxed at each angle, atoms numbered as in the SMILES, hydrogens last, ±0.4 kJ/mol):

C6-C7-C8-F9 angle (degrees)	energy (kJ/mol)
-165	0
-150	0
-135	0
-120	0
-105	0
-90	0
-75	0
-60	0
-45	0
-30	0
-15	0
0	0
15	0
30	0
45	0
60	0
75	0
90	0
105	0
120	0
135	0
150	0
165	0
180	0